# Calculated conformers (isolated molecules, atoms numbered as in the SMILES, hydrogens last, ±0.4 kJ/mol)

## C1C[C@@H]2CCNC[C@H]2OCN1

conformer: shape | relative energy (kJ/mol)
1: C2 on C3 equatorial; O9 on C8 equatorial | 0.00
2: C2 on C3 equatorial; O9 on C8 equatorial | 10.29
3: differs in other angles | 24.63

## C1C[C@@H]2CCNC[C@@H]3CCC[C@@H]3[C@@H]2C1

1: differs in other angles | 0.00
2: differs in other angles | 11.95
3: differs in other angles | 12.84
4: differs in other angles | 13.58
5: differs in other angles | 18.43

## C1C[C@@H]2CCNC[C@H]3CCC[C@@H]3[C@@H]2C1

1: differs in other angles | 0.00
2: differs in other angles | 3.05
3: differs in other angles | 12.01
4: differs in other angles | 13.21
5: differs in other angles | 18.28

## C1C[C@@H]2CCNC[C@H]3CCC[C@@H]3[C@H]2C1

1: differs in other angles | 0.00
2: differs in other angles | 11.79
3: differs in other angles | 14.92
4: differs in other angles | 26.62

## C1C[C@@H]2CCNCC[C@@]23CCCN[C@@H]3C1

1: C4 on C3 equatorial; C8 on C9 axial; C10 on C9 equatorial; N13 on C14 equatorial; C8 on C9 axial; C3 on C9 equatorial; C15 on C14 equatorial | 0.00
2: C4 on C3 equatorial; C8 on C9 axial; C10 on C9 equatorial; N13 on C14 equatorial; C8 on C9 axial; C3 on C9 equatorial; C15 on C14 equatorial | 10.39
3: differs in other angles | 20.88

## C1C[C@@H]2CCNCC[C@]23CCCN[C@@H]3C1

1: C4 on C3 equatorial; C8 on C9 equatorial; C10 on C9 axial; N13 on C14 equatorial; C8 on C9 axial; C3 on C9 equatorial; C15 on C14 axial | 0.00
2: differs in other angles | 18.70
3: differs in other angles | 22.18
4: C4 on C3 equatorial; C8 on C9 equatorial; C10 on C9 axial; N13 on C14 equatorial; C8 on C9 axial; C3 on C9 equatorial; C15 on C14 axial | 30.06